# Geometry and vibrations (calculated, isolated molecules, Å, at the energy minimum)

## CN(C)CC(=O)/N=C/C(F)(F)F, C6H9F3N2O

Frequencies (harmonic, cm-1): 22, 32, 49, 99, 114, 119, 180, 240, 250, 279, 346, 358, 383, 396, 434, 470, 543, 552, 634, 700, 736, 866, 877, 911, 946, 1009, 1068, 1072, 1124, 1147, 1191, 1203, 1214, 1249, 1306, 1310, 1343, 1384, 1400, 1448, 1472, 1489, 1493, 1507, 1508, 1521, 1758, 1790, 2959, 2964, 2991, 3084, 3086, 3098, 3115, 3130, 3133
Zero-point energy: 413 kJ/mol
Entropy at 298.15 K (vibrations below 60 cm^-1 counted as 60): 471.2 J/(mol K)
Rotational constants (GHz): 1.435, 0.502, 0.436

21
CN(C)CC(=O)/N=C/C(F)(F)F
H 0.0100 -2.4046 -0.6258
O -2.2809 -1.4793 0.0284
N -1.6182 0.5008 -0.9083
H 0.3050 -1.0255 -1.7174
F -2.0233 2.9507 -1.8645
C -1.4013 -0.8180 -0.4597
N 0.9041 -0.6670 0.2412
F -0.4561 3.5640 -0.5170
C 0.0103 -1.3103 -0.7075
H 2.9286 -0.2616 0.5180
C 2.2864 -0.7728 -0.1963
H -1.0481 1.3827 0.8954
C -1.6048 2.8839 -0.6143
C 0.7467 -1.2397 1.5704
H 2.6196 -1.8178 -0.2742
F -2.4999 3.4990 0.1657
H 2.4024 -0.2957 -1.1674
C -1.3951 1.4679 -0.1329
H 1.3780 -0.6976 2.2715
H 1.0250 -2.3029 1.5963
H -0.2882 -1.1563 1.8982

## CC(=O)/C=C\[C@@H](C=O)C(N)=O, C7H9NO3

Frequencies (harmonic, cm-1): 43, 59, 79, 116, 137, 162, 166, 213, 261, 317, 355, 406, 419, 470, 577, 616, 636, 669, 736, 742, 756, 818, 879, 963, 986, 1014, 1039, 1053, 1115, 1139, 1221, 1233, 1259, 1298, 1380, 1396, 1418, 1450, 1473, 1483, 1628, 1666, 1734, 1762, 1783, 2985, 3045, 3060, 3115, 3169, 3171, 3189, 3536, 3707
Zero-point energy: 407 kJ/mol
Entropy at 298.15 K (vibrations below 60 cm^-1 counted as 60): 450.4 J/(mol K)
Rotational constants (GHz): 1.673, 0.751, 0.578

20
CC(=O)/C=C\[C@@H](C=O)C(N)=O
C 1.5766 0.4305 -0.6973
C 0.0012 -0.9629 0.6683
C -2.3093 -1.5880 -0.0104
H -0.6379 1.9862 0.0912
H 3.1040 1.1074 -2.0255
O -2.7525 0.3705 1.7888
H 3.1317 -0.6451 -1.6913
H 3.6954 0.4782 -0.4675
C -1.8920 0.6322 0.9688
C 2.9652 0.3449 -1.2665
C -1.2882 -0.4702 0.0886
C 1.2395 -0.5679 0.3400
H -0.1066 -1.7398 1.4145
H -3.3298 -1.2646 -0.2640
H -1.7019 2.6138 1.3374
H -1.1288 -0.0637 -0.9131
N -1.3931 1.8633 0.7477
H 2.0785 -1.0552 0.8200
O -2.0400 -2.7511 0.1515
O 0.7881 1.2815 -1.0812

## Clc1cc(CSc2cnoc2)c[nH]1, C8H7ClN2OS

Frequencies (harmonic, cm-1): 29, 42, 66, 88, 122, 192, 240, 284, 312, 368, 387, 457, 471, 488, 608, 632, 632, 655, 702, 726, 764, 814, 859, 866, 898, 913, 919, 965, 988, 996, 1120, 1134, 1150, 1154, 1156, 1251, 1259, 1267, 1321, 1341, 1430, 1469, 1474, 1475, 1517, 1603, 1616, 3061, 3118, 3245, 3264, 3267, 3274, 3684
Zero-point energy: 372 kJ/mol
Entropy at 298.15 K (vibrations below 60 cm^-1 counted as 60): 457.8 J/(mol K)
Rotational constants (GHz): 1.066, 0.387, 0.327

20
Clc1cc(CSc2cnoc2)c[nH]1
C -2.8537 0.8577 -0.6478
C 2.6063 -0.2747 -0.1323
N 2.1906 0.8530 0.5136
C -1.8404 -0.0388 -0.7631
C 1.6876 -1.2701 0.0623
O -2.5694 1.9854 -1.3066
H -0.4408 -2.3684 1.6915
H 2.6900 1.7224 0.5219
H -1.1279 -0.7784 2.0392
N -1.3031 1.8546 -1.8921
H 0.0740 0.3186 -1.9050
Cl 4.0786 -0.2798 -0.9941
H 0.4744 1.3548 1.6853
C 0.9947 0.5931 1.1325
S -1.7535 -1.6566 -0.1166
C 0.6567 -0.7133 0.8773
H 1.7430 -2.2680 -0.3354
C -0.6096 -1.3705 1.2874
H -3.8067 0.8180 -0.1501
C -0.8910 0.6611 -1.5676